**Computed bonds broken and formed (isolated molecules, 298.15 K, bond dissociation enthalpies in kJ/mol, ±2 kJ/mol)**

O=CC(O)C(O)Br + F → O=CF + OCC(O)Br
Broken: C-C in O=CC(O)C(O)Br 327.1, F-H in F 570.3
Formed: C-F in O=CF 504.0, C-H in OCC(O)Br 398.9
ΔH = 897.4 - 902.9 = -5.5 kJ/mol

C=CCCN=C(C)OC + O → C=CCCN=C(C)O + CO
Broken: C-O in C=CCCN=C(C)OC 401.8, O-H in O 496.4
Formed: C-O in C=CCCN=C(C)O 440.8, O-H in CO 438.1
ΔH = 898.2 - 878.9 = 19.3 kJ/mol